# Computed isomers (gas phase, 298.15 K)

## C5H6O3S (±0.4 kcal/mol)

isomer	relative enthalpy (kcal/mol)
CS(=O)(=O)C=C=CC=O	55.6
COC(=O)CC(=S)C=O	16.9
CC(=O)OCC(=S)C=O	14.8
CC(=O)C(=S)CC(=O)O	0.0

## C12H14N2OS (±0.7 kcal/mol)

isomer	relative enthalpy (kcal/mol)
CN(/C=C/c1ccc(C#N)cc1)C[S@](C)=O	29.9
c1cc(CCC[C@H]2Cc3[nH]ccc3S2)on1	31.6
CO/C(Cc1ccc(C#N)cc1)=N/CSC	10.7
CO[C@H](CCc1ncsn1)c1ccccc1	0.0

## C9H10N2S (±0.5 kcal/mol)

isomer	relative enthalpy (kcal/mol)
CCc1ccc2nc(S)[nH]c2c1	1.2
CSc1ccc2nc(C)[nH]c2c1	0.0
CSc1nc2ccc(C)cc2[nH]1	0.5
NCc1c[nH]c2cc(S)ccc12	10.6
CSc1c[nH]c2cc(N)ccc12	6.9

## C15H12N2S (±0.8 kcal/mol)

isomer	relative enthalpy (kcal/mol)
N#Cc1ccc(CC(=S)c2ccc(N)cc2)cc1	12.2
Cc1ccc(-c2ccnc(-c3cccs3)n2)cc1	0.0
Nc1ccc(-c2ccc(-c3ccncc3)s2)cc1	2.4
Nc1ccc(-c2cccnc2-c2cccs2)cc1	4.6
Cc1ccccc1C#C[C@H]1Cc2ncncc2S1	39.8

## C6H9NO3S2 (±0.2 kcal/mol)

isomer	relative enthalpy (kcal/mol)
CS[C@H]1C(=O)NC(=O)[C@H]1[S@](C)=O	3.6
CS[C@H]1C(=O)NC(=O)[C@@H]1[S@](C)=O	0.0
CS[C@H]1C(=O)NC(=O)[C@@H]1[S@@](C)=O	0.2
CS[C@H]1C(=O)NC(=O)[C@H]1[S@@](C)=O	2.6

## C8H13N (±0.19 kcal/mol)

isomer	relative enthalpy (kcal/mol)
CC(C)[C@H]1C[C@@H]1CC#N	0.0
CC(C)[C@H]1C[C@H]1CC#N	1.4

## C7H11F2NO (±0.2 kcal/mol)

isomer	relative enthalpy (kcal/mol)
C/N=C(\CC(C)=O)CC(F)F	0.0
C/N=C(/CC(C)=O)CC(F)F	1.2

## C19H23N3O2 (±0.3 kcal/mol)

isomer	relative enthalpy (kcal/mol)
CC(=O)[C@H]1CC[C@H]2CN[C@@H](/C=N\O)C[C@H](C#Cc3cccnc3)[C@H]21	2.7
CC(=O)[C@H]1CC[C@H]2CN[C@@H](/C=N/O)C[C@H](C#Cc3cccnc3)[C@H]21	1.7
CC(=O)[C@H]1CC[C@H]2CN[C@@H](/C=N/O)C[C@@H](C#Cc3cccnc3)[C@@H]21	0.0
CC(=O)[C@H]1CC[C@@H]2CN[C@H](/C=N/O)C[C@@H](C#Cc3cccnc3)[C@H]21	2.0